## Heats of reaction (computed, isolated molecules, 298.15 K, ±3 kJ/mol)

reaction: ΔH (kJ/mol)
NC(=O)C=C=CCF + hydrogen, [H][H] = NC(=O)CC=CCF: -163.0
NC(=O)C=C=CCF + methane, C = CC=C=CC(N)=O + fluoromethane, CF: 16.0
NC(=O)C=C=CCF + water, O = NC(=O)C(O)C=CCF: -90.8
NC(=O)C=C=CCF + methane, C = C=C=CC(N)=O + CCF: 8.3
C=CC=COc1ccccc1 + nitric acid, O[N+](=O)[O-] = C=CC=COc1ccc([N+](=O)[O-])cc1 + water, O: -129.0
C=CC=COc1ccccc1 + methane, C = propene, C=CC + C=COc1ccccc1: 34.1
C=CC=COc1ccccc1 + hydrogen, [H][H] = CCC=COc1ccccc1: -109.5
C=CC=COc1ccccc1 + ethylene, C=C = C1=CC(Oc2ccccc2)CCC1: -163.9